Calculated positions (bohr), relaxed molecules. Atoms in the order of the SMILES, hydrogens last

# C/N=C(\CC(C)=O)C[C@@H]1CO1

24
C/N=C(\CC(C)=O)C[C@@H]1CO1
C -0.005 -0.706 5.876
N 1.702 0.476 4.069
C 0.863 1.017 1.885
C -1.789 0.551 0.949
C -2.093 -2.053 -0.248
C -4.251 -2.328 -2.072
O -0.680 -3.777 0.262
C 2.662 2.159 -0.006
C 2.903 0.543 -2.332
C 3.276 1.653 -4.830
O 0.847 0.707 -4.103
H -1.574 0.546 6.361
H 1.035 -1.117 7.596
H -0.771 -2.471 5.136
H -2.323 1.972 -0.444
H -3.154 0.653 2.495
H -4.533 -4.305 -2.538
H -5.976 -1.518 -1.289
H -3.776 -1.268 -3.775
H 4.497 2.358 0.904
H 1.990 4.027 -0.582
H 3.543 -1.377 -2.021
H 4.212 0.570 -6.289
H 3.383 3.689 -5.005

Bonds of each atom but hydrogen, with their lengths:
C1: N2 2.752, H12 2.065, H13 2.052, H14 2.061
N2: C1 2.752, C3 2.401
C3: N2 2.401, C4 2.851, C8 2.849
C4: C3 2.851, C5 2.882, H15 2.060, H16 2.065
C5: C4 2.882, C6 2.839, O7 2.287
C6: C5 2.839, H17 2.051, H18 2.060, H19 2.061
O7: C5 2.287
C8: C3 2.849, C9 2.843, H20 2.058, H21 2.067
C9: C8 2.843, C10 2.759, O11 2.719, H22 2.048
C10: C9 2.759, O11 2.706, H23 2.044, H24 2.046
O11: C9 2.719, C10 2.706

# CO/C(C[S@@](C)=O)=N\CC(N)=O

24
CO/C(C[S@@](C)=O)=N\CC(N)=O
C -0.864 -2.539 -4.371
O -0.233 -0.138 -3.321
C 1.320 0.023 -1.305
C 2.760 -2.265 -0.442
S 1.025 -3.775 2.150
C 2.034 -1.708 4.625
O -1.692 -3.177 1.682
N 1.570 2.062 -0.068
C 0.055 4.221 -0.834
C -2.611 4.330 0.264
N -3.485 2.264 1.479
O -3.834 6.268 0.035
H -2.314 -2.152 -5.766
H 0.758 -3.394 -5.307
H -1.620 -3.787 -2.922
H 2.982 -3.691 -1.899
H 4.601 -1.703 0.270
H 0.911 -2.213 6.271
H 1.707 0.237 4.047
H 4.031 -2.049 4.996
H 0.990 5.932 -0.188
H -0.167 4.347 -2.879
H -5.296 2.337 2.044
H -2.628 0.560 1.437

Bonds of each atom but hydrogen, with their lengths:
C1: O2 2.695, H13 2.049, H14 2.059, H15 2.056
O2: C1 2.695, C3 2.550
C3: O2 2.550, C4 2.838, N8 2.398
C4: C3 2.838, S5 3.465, H16 2.051, H17 2.052
S5: C4 3.465, C6 3.379, O7 2.821
C6: S5 3.379, H18 2.056, H19 2.055, H20 2.060
O7: S5 2.821
N8: C3 2.398, C9 2.746
C9: N8 2.746, C10 2.885, H21 2.054, H22 2.061
C10: C9 2.885, N11 2.551, O12 2.303
N11: C10 2.551, H23 1.898, H24 1.908
O12: C10 2.303